Calculated conformers (gas phase, atoms numbered as in the SMILES, hydrogens last, from a machine-learned potential, ±0.1 kcal/mol)

C1C[C@H]2SCOC[C@H]2CS1

conformer: shape | ΔE (kcal/mol)
1: S4 on C3 axial; C7 on C8 equatorial; C2 on C3 equatorial; C9 on C8 axial | 0.00
2: differs in other angles | 4.95

C1C[C@H]2SCOC[C@@H]2CS1

1: S4 on C3 equatorial; C7 on C8 equatorial; C2 on C3 equatorial; C9 on C8 equatorial | 0.00
2: differs in other angles | 5.18

C1C[C@H]2SCOC[C@H]2S1

1: C2 on C3 axial; S9 on C8 equatorial | 0.00
2: differs in other angles | 3.35
3: differs in other angles | 3.81
4: differs in other angles | 5.78